# Proton affinities (calculated, isolated molecules, 298.15 K, ±2 kJ/mol)

## CCC(=O)C=CCS(C)(=O)=O

ion formed: atom, proton affinity (kJ/mol)
- CCC(=[OH+])C=CCS(C)(=O)=O: O, 846
- CCC(=O)C=CCS(C)(=O)=[OH+]: O, 828

## CC(=O)Nc1cc(C(C)C)nc(C(C)C)n1

- CC(=O)Nc1cc(C(C)C)[nH+]c(C(C)C)n1: N, 976
- CC(=O)Nc1cc(C(C)C)nc(C(C)C)[nH+]1: N, 968